Computed enthalpies of isomers (gas phase, 298.15 K):

C4H5NO2 (±0.3 kcal/mol):

isomer: relative enthalpy (kcal/mol)
N#C[C@H](O)CC=O: 13.6
COC(=O)CC#N: 0.0

C5H6F4 (±0.4 kcal/mol):

FC(F)[C@H]1C[C@@H]1C(F)F: 9.7
C/C(=C\C(F)F)C(F)F: 5.5
F[C@H]1CC[C@@H]1C(F)(F)F: 0.0
C/C(=C\C(F)(F)F)CF: 0.3

C16H25N3O3S (±0.3 kcal/mol):

CC(C)(C)c1ccccc1O[C@H]1CS[C@]2(NN)OC[C@@H](NO)[C@@H]12: 13.0
CC(C)(C)c1ccccc1O[C@H]1CS[C@]2(NN)OC[C@@H](NO)[C@H]12: 0.0
CC(C)(C)c1ccccc1O[C@H]1CS[C@]2(NN)OC[C@H](NO)[C@@H]12: 15.0
CC(C)(C)c1ccccc1O[C@H]1CS[C@]2(NN)OC[C@H](NO)[C@H]12: 2.4

C7H6O3S (±0.5 kcal/mol):

C[S@](=O)C1=CC(=O)C=CC1=O: 48.2
O=C(O)C(=O)Cc1cccs1: 7.5
O=C(S)CC(=O)c1ccco1: 24.4
O=C(OO)c1ccc(S)cc1: 55.5
O=C(O)C(=S)Cc1ccco1: 27.1
O=C(O)CC(=S)c1ccco1: 19.8
O=C(O)CC(=O)c1cccs1: 0.0
COC(=O)C(=O)c1cccs1: 17.3

C5H6F3NO2 (±0.2 kcal/mol):

O=N[C@H](C[C@@H]1CO1)C(F)(F)F: 0.0
O=N[C@H](C[C@H]1CO1)C(F)(F)F: 0.7

C5H9FN2O2 (±0.2 kcal/mol):

O/N=C/[C@H]1N[C@H](F)CCO1: 0.0
O/N=C/[C@H]1N[C@@H](F)CCO1: 3.2
O/N=C\[C@H]1N[C@H](F)CCO1: 0.0
O/N=C\[C@H]1N[C@@H](F)CCO1: 4.3

C9H14OS (±0.2 kcal/mol):

C=C(C)[C@H]1CC[C@H](SC)C1=O: 0.7
C=C(C)[C@H]1CC[C@@H](SC)C1=O: 0.0

C15H23NO3S (±0.3 kcal/mol):

Cc1cccc([C@H](C)[C@H]2CCCOCC2)c1S(N)(=O)=O: 0.6
Cc1cccc([C@H](C)[C@@H]2CCCOCC2)c1S(N)(=O)=O: 0.0